Distorted molecules: calculated positions (Å) and forces (eV/Å, ±0.009); atoms in the order of the SMILES, hydrogens last

O=[N+]([O-])\C=C/C=C/C=C/[C@@H]1CO1:

Energy above the relaxed shape: 3.683 eV

21
positions, forces
O 3.174 -4.973 0.094 0.137 -1.417 -0.179
N 2.562 -3.935 0.069 3.591 3.519 2.003
O 3.122 -2.816 0.451 -1.459 -2.251 -0.863
C 1.283 -3.889 -0.352 -4.288 5.855 -1.754
C 0.493 -2.642 -0.596 -0.518 -4.797 0.483
C 0.616 -1.319 -0.137 7.134 -0.871 -0.226
C -0.201 -0.313 -0.314 -6.543 -4.735 -3.502
C -0.159 0.916 0.082 1.425 10.675 1.388
C -1.119 1.982 -0.206 3.742 -4.707 2.226
C -0.965 3.248 0.407 2.089 4.296 -0.557
C -2.104 4.104 0.806 1.572 1.524 -1.210
O -1.461 4.373 -0.520 -0.969 -1.388 1.636
H 0.825 -4.698 -0.808 -0.080 -1.849 -0.366
H -0.507 -2.967 -1.079 1.570 0.770 0.793
H 1.806 -1.030 0.023 -3.212 -0.760 0.500
H -1.278 -0.573 -0.838 2.425 0.307 1.242
H 0.811 1.387 0.499 -1.337 -1.267 -0.352
H -2.002 1.530 -0.483 -2.355 0.111 -1.035
H 0.092 3.667 0.712 -2.101 -1.687 -0.187
H -3.077 3.640 0.741 -0.216 0.331 0.147
H -1.900 5.031 1.420 -0.604 -1.659 -0.186

Bond to hydrogen, length, relaxed length, force on H away from its neighbour:
C4–H13 1.035 1.076 1.641
C5–H14 1.157 1.085 -1.904
C6–H15 1.235 1.079 -3.208
C7–H16 1.226 1.085 -2.727
C8–H17 1.156 1.084 -1.765
C9–H18 1.030 1.084 2.249
C10–H19 1.177 1.085 -2.535
C11–H20 1.080 1.083 0.044
C11–H21 1.130 1.082 -1.570

S/C=C/C=C\C=C\c1ccccc1:

Energy above the relaxed shape: 5.961 eV

25
positions, forces
S 1.161 -5.068 2.915 -0.155 0.947 -0.553
C 0.283 -3.532 3.254 0.109 -4.991 5.406
C 0.182 -2.521 2.502 -2.820 4.504 -3.248
C -0.740 -1.431 3.003 4.199 2.591 -10.389
C -0.820 -0.226 2.213 0.601 -3.129 1.958
C -0.275 0.072 0.957 -0.500 -0.912 -4.878
C -0.639 1.172 0.131 3.097 -1.605 2.399
C 0.016 1.601 -1.143 -4.077 -0.901 0.929
C -0.530 2.872 -1.554 7.646 -6.506 -10.180
C -0.081 3.239 -3.087 -1.327 -6.089 8.409
C 0.504 2.266 -3.791 0.655 0.546 -1.424
C 0.770 1.013 -3.422 -0.702 -3.637 7.404
C 0.489 0.537 -1.973 -0.306 9.469 -5.786
H 1.595 -4.726 1.649 -0.362 -0.174 0.938
H -0.244 -3.514 4.371 1.595 -0.259 -3.040
H 0.452 -2.503 1.400 0.037 0.010 1.741
H -0.996 -1.375 3.908 -2.254 0.002 7.034
H -1.209 0.641 2.617 -1.366 1.367 1.364
H 0.134 -0.786 0.322 0.043 1.093 1.238
H -1.082 1.949 0.677 -1.048 1.154 0.525
H -0.959 3.583 -1.135 -3.817 5.636 4.621
H -0.257 4.116 -3.408 -1.254 6.120 -2.368
H 0.892 2.458 -4.734 0.339 0.884 -1.856
H 1.377 0.318 -3.881 0.803 -1.058 -1.944
H 0.602 -0.371 -1.660 0.860 -5.060 1.699

Bond to hydrogen, length, relaxed length, force on H away from its neighbour:
S1–H14 1.381 1.338 -1.017
C2–H15 1.235 1.083 -3.433
C3–H16 1.135 1.083 -1.682
C4–H17 0.942 1.083 7.369
C5–H18 1.033 1.085 2.196
C6–H19 1.143 1.083 -1.493
C7–H20 1.048 1.086 1.572
C9–H21 0.930 1.083 8.150
C10–H22 0.950 1.081 6.680
C11–H23 1.038 1.080 1.977
C12–H24 1.031 1.081 2.052
C13–H25 0.967 1.081 5.401

Clc1ccc([SiH2]CC2CC2)cc1:

Energy above the relaxed shape: 3.752 eV

25
positions, forces
Cl -3.329 3.750 -1.100 0.911 -1.562 -0.497
C -2.449 2.152 -1.127 0.570 0.690 0.824
C -1.628 1.708 -2.212 -2.238 1.391 3.132
C -0.957 0.526 -2.005 2.952 -0.547 -4.163
C -0.993 -0.323 -0.963 -4.651 4.224 3.078
Si -0.037 -1.734 -0.859 2.118 -5.977 2.507
C 1.761 -1.572 -0.036 -7.597 10.547 0.426
C 1.582 -1.076 1.393 -0.199 1.472 1.223
C 1.359 0.484 1.594 1.158 -3.320 0.924
C 2.672 -0.185 1.977 -0.068 -0.083 2.944
C -1.911 0.189 0.116 2.488 -2.722 1.093
C -2.473 1.470 0.133 1.962 -2.648 -4.778
H -1.546 2.384 -3.012 0.314 0.199 -1.178
H -0.213 0.195 -2.825 -1.305 0.818 0.894
H -0.878 -2.849 0.097 1.086 1.640 -1.115
H 0.172 -2.574 -2.075 -0.191 0.624 -0.207
H 2.142 -2.385 0.002 5.391 -9.851 -0.488
H 2.173 -0.718 -0.572 0.857 -0.588 -0.271
H 1.034 -1.691 2.172 0.715 0.591 -1.345
H 1.227 1.078 0.758 0.165 0.998 -1.561
H 0.714 0.685 2.386 -0.895 0.533 1.123
H 3.547 0.050 1.394 0.069 -0.163 -0.202
H 2.939 -0.282 3.176 -0.843 0.299 -3.296
H -1.944 -0.556 1.048 -0.350 2.006 -1.915
H -3.166 1.603 0.834 -2.419 1.429 2.850

Bond to hydrogen, length, relaxed length, force on H away from its neighbour:
C3–H13 1.051 1.080 1.050
C4–H14 1.156 1.084 -1.709
Si6–H15 1.692 1.480 -2.250
Si6–H16 1.493 1.480 -0.209
C7–H17 0.899 1.094 11.177
C7–H18 1.089 1.094 -0.003
C8–H19 1.134 1.082 -1.590
C9–H20 1.034 1.080 1.814
C9–H21 1.041 1.080 1.512
C10–H22 1.077 1.080 0.130
C10–H23 1.232 1.079 -3.413
C11–H24 1.194 1.082 -2.738
C12–H25 0.995 1.080 3.885